Conformers, calculated (isolated molecules, atoms numbered as in the SMILES, hydrogens last, from a machine-learned potential, ±0.1 kcal/mol):

C#CC/C(=N/C)[Si](C)(C)C

| conformer | shape | relative energy (kcal/mol) |
| --- | --- | --- |
| 1 | C2-C3-C4-N5 -114°; C3-C4-Si7-C8 -105° | 0.00 |
| 2 | C2-C3-C4-N5 -1°; C3-C4-Si7-C8 -1° | 2.55 |

C#CC/C(=N\C)[Si](C)(C)C

| conformer | shape | relative energy (kcal/mol) |
| --- | --- | --- |
| 1 | C2-C3-C4-N5 -83°; C3-C4-Si7-C8 -170° | 0.00 |
| 2 | C2-C3-C4-N5 174°; C3-C4-Si7-C8 65° | 0.22 |

C#CC/C(=N/C)c1ccco1

| conformer | shape | relative energy (kcal/mol) |
| --- | --- | --- |
| 1 | C2-C3-C4-N5 -116°; C3-C4-C7-C8 -157° | 0.00 |
| 2 | C2-C3-C4-N5 -113°; C3-C4-C7-C8 1° | 0.63 |

C#CC/C(CC(=O)O)=N/C

| conformer | shape | relative energy (kcal/mol) |
| --- | --- | --- |
| 1 | C2-C3-C4-C5 56°; C3-C4-C5-C6 84°; C4-C5-C6-O7 -12°; C5-C6-O8-H16 178° | 0.00 |
| 2 | C2-C3-C4-C5 -58°; C3-C4-C5-C6 -93°; C4-C5-C6-O7 -111°; C5-C6-O8-H16 -178° | 0.08 |
| 3 | C2-C3-C4-C5 50°; C3-C4-C5-C6 -87°; C4-C5-C6-O7 143°; C5-C6-O8-H16 -179° | 1.12 |

C#CC/C(CC(=O)O)=N\C

| conformer | shape | relative energy (kcal/mol) |
| --- | --- | --- |
| 1 | C2-C3-C4-C5 -93°; C3-C4-C5-C6 175°; C4-C5-C6-O7 -176°; C5-C6-O8-H16 -2°; hydrogen bond O8-H···N9 1.70 Å | 0.00 |
| 2 | C2-C3-C4-C5 -88°; C3-C4-C5-C6 -69°; C4-C5-C6-O7 4°; C5-C6-O8-H16 180° | 1.16 |
| 3 | C2-C3-C4-C5 77°; C3-C4-C5-C6 70°; C4-C5-C6-O7 -7°; C5-C6-O8-H16 180° | 1.16 |
| 4 | C2-C3-C4-C5 87°; C3-C4-C5-C6 68°; C4-C5-C6-O7 -165°; C5-C6-O8-H16 178° | 2.74 |

C#CC/C(CC1CC1)=N/C

| conformer | shape | relative energy (kcal/mol) |
| --- | --- | --- |
| 1 | C2-C3-C4-C5 -52°; C3-C4-C5-C6 -74°; C4-C5-C6-C7 87° | 0.00 |
| 2 | C2-C3-C4-C5 -57°; C3-C4-C5-C6 -83°; C4-C5-C6-C7 158° | 0.10 |
| 3 | C2-C3-C4-C5 -51°; C3-C4-C5-C6 -48°; C4-C5-C6-C7 -77° | 0.49 |
| 4 | C2-C3-C4-C5 59°; C3-C4-C5-C6 77°; C4-C5-C6-C7 84° | 0.88 |
| 5 | C2-C3-C4-C5 -56°; C3-C4-C5-C6 116°; C4-C5-C6-C7 -160° | 1.12 |